# Acidities of CCOC(Oc1nnn(C#N)n1)C(=O)O (calculated, gas phase, 298.15 K, ±0.03 eV)

ion formed: atom | deprotonation enthalpy (eV)
CCOC(Oc1nnn(C#N)n1)C(=O)[O-]: O | 14.120
CCO[C-](Oc1nnn(C#N)n1)C(=O)O: C | 15.368